# Conformers (computed, gas phase, atoms numbered as in the SMILES, hydrogens last, ±0.1 kcal/mol)

## O=C(O)[C@H]1O[C@@H]1O

conformer	shape	relative energy (kcal/mol)
1	O1-C2-O3-H8 -1°; O1-C2-C4-O5 -31°; O5-C6-O7-H11 89°	0.00
2	O1-C2-O3-H8 0°; O1-C2-C4-O5 153°; O5-C6-O7-H11 88°	0.17
3	O1-C2-O3-H8 -175°; O1-C2-C4-O5 176°; O5-C6-O7-H11 91°; hydrogen bond O3-H···O5 2.02 Å	0.26

## O=C(O)[C@H]1O[C@H]1Oc1ccccc1

conformer	shape	relative energy (kcal/mol)
1	O1-C2-O3-H14 180°; O1-C2-C4-O5 176°; O5-C6-O7-C8 -88°; C6-O7-C8-C9 -162°; hydrogen bond O3-H···O5 2.08 Å	0.00
2	O1-C2-O3-H14 179°; O1-C2-C4-O5 174°; O5-C6-O7-C8 166°; C6-O7-C8-C9 -21°; hydrogen bond O3-H···O5 2.11 Å	1.45
3	O1-C2-O3-H14 -1°; O1-C2-C4-O5 -2°; O5-C6-O7-C8 -85°; C6-O7-C8-C9 19°	1.60

## O=C(O)[C@H]1O[C@@H]1Oc1ccccc1

conformer	shape	relative energy (kcal/mol)
1	O1-C2-O3-H14 -1°; O1-C2-C4-O5 -27°; O5-C6-O7-C8 87°; C6-O7-C8-C9 -21°	0.00
2	O1-C2-O3-H14 0°; O1-C2-C4-O5 153°; O5-C6-O7-C8 88°; C6-O7-C8-C9 160°	0.12
3	O1-C2-O3-H14 -175°; O1-C2-C4-O5 176°; O5-C6-O7-C8 89°; C6-O7-C8-C9 -23°; hydrogen bond O3-H···O5 2.03 Å	0.47

## O=C(O)[C@H]1O[C@@H]1[N+](=O)[O-]

conformer	shape	relative energy (kcal/mol)
1	O1-C2-O3-H10 -1°; O1-C2-C4-O5 -31°; O5-C6-N7-O8 153°	0.00
2	O1-C2-O3-H10 0°; O1-C2-C4-O5 152°; O5-C6-N7-O8 153°	0.16
3	O1-C2-O3-H10 -175°; O1-C2-C4-O5 177°; O5-C6-N7-O8 150°; hydrogen bond O3-H···O5 2.08 Å	1.99

## O=C(O)[C@H]1O[C@H]1c1ccc(F)cc1

conformer	shape	relative energy (kcal/mol)
1	O1-C2-O3-H14 -180°; O1-C2-C4-O5 179°; O5-C6-C7-C8 -49°; hydrogen bond O3-H···O5 2.05 Å	0.00
2	O1-C2-O3-H14 2°; O1-C2-C4-O5 177°; O5-C6-C7-C8 178°	0.08
3	O1-C2-O3-H14 -177°; O1-C2-C4-O5 5°; O5-C6-C7-C8 11°	4.82

## O=C(O)[C@H]1O[C@@H]1c1ccc(F)cc1

conformer	shape	relative energy (kcal/mol)
1	O1-C2-O3-H14 -1°; O1-C2-C4-O5 -28°; O5-C6-C7-C8 -19°	0.00
2	O1-C2-O3-H14 -175°; O1-C2-C4-O5 174°; O5-C6-C7-C8 -20°; hydrogen bond O3-H···O5 2.02 Å	0.03
3	O1-C2-O3-H14 0°; O1-C2-C4-O5 155°; O5-C6-C7-C8 162°	0.07